Conformers (calculated, isolated molecules, atoms numbered as in the SMILES, hydrogens last, ±0.4 kJ/mol):

C#CCC[C@H](C)OC(=O)CCC(C)=O:

conformer: shape | energy above the lowest (kJ/mol)
- 1: C2-C3-C4-C5 -177°; C3-C4-C5-C6 65°; C4-C5-O7-C8 -76°; C5-O7-C8-O9 -4°; O7-C8-C10-C11 -148° | 0.00
- 2: C2-C3-C4-C5 177°; C3-C4-C5-C6 59°; C4-C5-O7-C8 -155°; C5-O7-C8-O9 3°; O7-C8-C10-C11 162° | 1.62
- 3: C2-C3-C4-C5 -57°; C3-C4-C5-C6 -61°; C4-C5-O7-C8 -85°; C5-O7-C8-O9 1°; O7-C8-C10-C11 165° | 2.41
- 4: C2-C3-C4-C5 178°; C3-C4-C5-C6 -179°; C4-C5-O7-C8 -103°; C5-O7-C8-O9 1°; O7-C8-C10-C11 180° | 5.71
- 5: C2-C3-C4-C5 178°; C3-C4-C5-C6 -180°; C4-C5-O7-C8 -103°; C5-O7-C8-O9 1°; O7-C8-C10-C11 -168° | 5.84

C#CCC[C@H](C)OC(=O)CCF:

- 1: C2-C3-C4-C5 61°; C3-C4-C5-C6 -179°; C4-C5-O7-C8 -157°; C5-O7-C8-O9 0°; O7-C8-C10-C11 -180° | 0.00
- 2: C2-C3-C4-C5 64°; C3-C4-C5-C6 -176°; C4-C5-O7-C8 -149°; C5-O7-C8-O9 -3°; O7-C8-C10-C11 -109° | 1.29
- 3: C2-C3-C4-C5 178°; C3-C4-C5-C6 -177°; C4-C5-O7-C8 -150°; C5-O7-C8-O9 -1°; O7-C8-C10-C11 -124° | 1.85
- 4: C2-C3-C4-C5 178°; C3-C4-C5-C6 -178°; C4-C5-O7-C8 -156°; C5-O7-C8-O9 1°; O7-C8-C10-C11 -179° | 2.30
- 5: C2-C3-C4-C5 178°; C3-C4-C5-C6 -179°; C4-C5-O7-C8 -104°; C5-O7-C8-O9 2°; O7-C8-C10-C11 142° | 3.74

C#CCC[C@H](C)OC(=O)CSC:

- 1: C2-C3-C4-C5 176°; C3-C4-C5-C6 63°; C4-C5-O7-C8 -75°; C5-O7-C8-O9 -7°; O7-C8-C10-S11 -81° | 0.00
- 2: C2-C3-C4-C5 -56°; C3-C4-C5-C6 -60°; C4-C5-O7-C8 -82°; C5-O7-C8-O9 -4°; O7-C8-C10-S11 -91° | 1.86
- 3: C2-C3-C4-C5 -176°; C3-C4-C5-C6 -67°; C4-C5-O7-C8 -157°; C5-O7-C8-O9 5°; O7-C8-C10-S11 91° | 3.62
- 4: C2-C3-C4-C5 175°; C3-C4-C5-C6 57°; C4-C5-O7-C8 -86°; C5-O7-C8-O9 3°; O7-C8-C10-S11 90° | 4.10
- 5: C2-C3-C4-C5 178°; C3-C4-C5-C6 -178°; C4-C5-O7-C8 -156°; C5-O7-C8-O9 1°; O7-C8-C10-S11 -171° | 5.01

C#CCC[C@H](C)OC(=O)C[N+](=O)[O-]:

- 1: C2-C3-C4-C5 58°; C3-C4-C5-C6 178°; C4-C5-O7-C8 -153°; C5-O7-C8-O9 -4°; O7-C8-C10-N11 -9° | 0.00
- 2: C2-C3-C4-C5 57°; C3-C4-C5-C6 177°; C4-C5-O7-C8 -151°; C5-O7-C8-O9 -4°; O7-C8-C10-N11 -4° | 0.06
- 3: C2-C3-C4-C5 176°; C3-C4-C5-C6 180°; C4-C5-O7-C8 -153°; C5-O7-C8-O9 -3°; O7-C8-C10-N11 -17° | 3.97
- 4: C2-C3-C4-C5 178°; C3-C4-C5-C6 -177°; C4-C5-O7-C8 -155°; C5-O7-C8-O9 2°; O7-C8-C10-N11 -176° | 6.88
- 5: C2-C3-C4-C5 178°; C3-C4-C5-C6 -179°; C4-C5-O7-C8 -104°; C5-O7-C8-O9 1°; O7-C8-C10-N11 178° | 8.64

C#CCC[C@H](C)OC(=O)Cc1ccncc1:

- 1: C2-C3-C4-C5 58°; C3-C4-C5-C6 178°; C4-C5-O7-C8 -147°; C5-O7-C8-O9 -8°; O7-C8-C10-C11 -60° | 0.00
- 2: C2-C3-C4-C5 58°; C3-C4-C5-C6 177°; C4-C5-O7-C8 -146°; C5-O7-C8-O9 -8°; O7-C8-C10-C11 -56° | 0.15
- 3: C2-C3-C4-C5 178°; C3-C4-C5-C6 -179°; C4-C5-O7-C8 -156°; C5-O7-C8-O9 4°; O7-C8-C10-C11 89° | 5.75
- 4: C2-C3-C4-C5 172°; C3-C4-C5-C6 59°; C4-C5-O7-C8 -76°; C5-O7-C8-O9 -9°; O7-C8-C10-C11 -67° | 5.97
- 5: C2-C3-C4-C5 175°; C3-C4-C5-C6 61°; C4-C5-O7-C8 -75°; C5-O7-C8-O9 -9°; O7-C8-C10-C11 -66° | 6.17

C#CCC[C@H](C)OC(C)=O:

- 1: C2-C3-C4-C5 62°; C3-C4-C5-C6 -178°; C4-C5-O7-C8 -157°; C5-O7-C8-C9 180° | 0.00
- 2: C2-C3-C4-C5 177°; C3-C4-C5-C6 -178°; C4-C5-O7-C8 -155°; C5-O7-C8-C9 -179° | 1.56
- 3: C2-C3-C4-C5 178°; C3-C4-C5-C6 -179°; C4-C5-O7-C8 -103°; C5-O7-C8-C9 -179° | 3.46
- 4: C2-C3-C4-C5 178°; C3-C4-C5-C6 60°; C4-C5-O7-C8 -155°; C5-O7-C8-C9 -179° | 5.21
- 5: C2-C3-C4-C5 -178°; C3-C4-C5-C6 -68°; C4-C5-O7-C8 -82°; C5-O7-C8-C9 179° | 5.78